**Enthalpies of homolysis, computed (gas phase, 298.15 K, ±2 kJ/mol)**

**O=C(O)N1CCC(F)CC1=O**

bond	radicals formed	enthalpy of homolysis (kJ/mol)
C-H	O=C(O)N1[CH]CC(F)CC1=O + [H]	398
C-H	O=C(O)N1CCC(F)[CH]C1=O + [H]	400
C-H	O=C(O)N1CC[C](F)CC1=O + [H]	418
C-H	O=C(O)N1C[CH]C(F)CC1=O + [H]	422
C-N	O=[C]O + O=C1CC(F)CC[N]1	437
C-F	O=C(O)N1CC[CH]CC1=O + [F]	471
O-H	[O]C(=O)N1CCC(F)CC1=O + [H]	472
C-O	O=[C]N1CCC(F)CC1=O + [OH]	474

**CC(=O)Oc1c(O)cccc1C(N)=O**

bond	radicals formed	enthalpy of homolysis (kJ/mol)
C-O	C[C]=O + NC(=O)c1cccc(O)c1[O]	269
O-H	CC(=O)Oc1c([O])cccc1C(N)=O + [H]	367
C-C	[CH3] + NC(=O)c1cccc(O)c1O[C]=O	403
C-N	CC(=O)Oc1c(O)cccc1[C]=O + [NH2]	413
C-H	[CH2]C(=O)Oc1c(O)cccc1C(N)=O + [H]	415
C-O	CC([O])=O + NC(=O)c1[c]c(O)ccc1	419
C-C	CC(=O)Oc1[c]cccc1O + N[C]=O	426
N-H	CC(=O)Oc1c(O)cccc1C([NH])=O + [H]	467
C-H	CC(=O)Oc1c(C(N)=O)[c]ccc1O + [H]	471
C-H	CC(=O)Oc1c(O)c[c]cc1C(N)=O + [H]	474
C-O	CC(=O)Oc1[c]cccc1C(N)=O + [OH]	478
C-H	CC(=O)Oc1c(O)[c]ccc1C(N)=O + [H]	482

**C#Cn1c(C(=O)OC(Cl)(CC)CCN)cnc1F**

bond	radicals formed	enthalpy of homolysis (kJ/mol)
C-Cl	C#Cn1c(C(=O)O[C](CC)CCN)cnc1F + [Cl]	346
C-C	C#Cn1c(C(=O)OC([CH2])(Cl)CC)cnc1F + [CH2]N	350
C-N	C#Cn1c(C(=O)OC(Cl)(C[CH2])CC)cnc1F + [NH2]	360
C-O	C#Cn1c(C([O])=O)cnc1F + CC[C](Cl)CCN	365
C-C	C#Cn1c(C(=O)O[C](Cl)CCN)cnc1F + [CH2]C	370
C-C	C#Cn1c(C(=O)O[C](Cl)CC)cnc1F + [CH2]CN	374
C-H	C#Cn1c(C(=O)OC(Cl)(CC)C[CH]N)cnc1F + [H]	380
C-C	C#Cn1c(C(=O)OC([CH2])(Cl)CCN)cnc1F + [CH3]	380
C-O	C#Cn1c([C]=O)cnc1F + CCC([O])(Cl)CCN	386
C-H	C#Cn1c(C(=O)OC(Cl)([CH]C)CCN)cnc1F + [H]	412
C-H	C#Cn1c(C(=O)OC(Cl)([CH]CN)CC)cnc1F + [H]	416
N-H	C#Cn1c(C(=O)OC(Cl)(CC)CC[NH])cnc1F + [H]	423
C-H	C#Cn1c(C(=O)OC(Cl)(C[CH2])CCN)cnc1F + [H]	427
C-N	[C]#C + CCC(Cl)(CCN)OC(=O)C1=CN=C(F)[N]1	431
C-C	C#Cn1[c]cnc1F + CCC(Cl)(CCN)O[C]=O	477
C-H	C#Cn1c(C(=O)OC(Cl)(CC)CCN)[c]nc1F + [H]	499
C-H	[C]#Cn1c(C(=O)OC(Cl)(CC)CCN)cnc1F + [H]	538
C-F	C#Cn1[c]ncc1C(=O)OC(Cl)(CC)CCN + [F]	543

**C=C(COC=COC)[N+](=O)[O-]**

bond	radicals formed	enthalpy of homolysis (kJ/mol)
C-O	[CH2]C(=C)[N+](=O)[O-] + COC=C[O]	173
C-O	C=C(COC=C[O])[N+](=O)[O-] + [CH3]	229
C-N	C=[C]COC=COC + O=[N+][O-]	299
C-H	C=C([CH]OC=COC)[N+](=O)[O-] + [H]	348
C-O	C=C(C[O])[N+](=O)[O-] + [CH]=COC	403
C-O	[CH]=COCC(=C)[N+](=O)[O-] + C[O]	404
C-H	[CH2]OC=COCC(=C)[N+](=O)[O-] + [H]	410
C-C	C=[C][N+](=O)[O-] + [CH2]OC=COC	442
C-H	C=C(COC=[C]OC)[N+](=O)[O-] + [H]	455
C-H	C=C(CO[C]=COC)[N+](=O)[O-] + [H]	456
C-H	[CH]=C(COC=COC)[N+](=O)[O-] + [H]	481

**CN(C)CC(=O)CCN**

bond	radicals formed	enthalpy of homolysis (kJ/mol)
C-N	C[N]C + [CH2]C(=O)CCN	302
C-C	[CH2]N(C)C + NCC[C]=O	312
C-C	[CH2]C(=O)CN(C)C + [CH2]N	321
C-H	CN(C)[CH]C(=O)CCN + [H]	325
C-N	[CH3] + C[N]CC(=O)CCN	329
C-C	CN(C)C[C]=O + [CH2]CN	349
C-N	[CH2]CC(=O)CN(C)C + [NH2]	361
C-H	CN(C)CC(=O)C[CH]N + [H]	378
C-H	CN(C)CC(=O)[CH]CN + [H]	385
C-H	[CH2]N(C)CC(=O)CCN + [H]	389
N-H	CN(C)CC(=O)CC[NH] + [H]	420

**COCOC[SiH3]**

bond	radicals formed	enthalpy of homolysis (kJ/mol)
C-O	COC[O] + [CH2][SiH3]	328
C-Si	[CH2]OCOC + [SiH3]	333
C-O	[CH2]OC + [O]C[SiH3]	342
C-O	[CH3] + [O]COC[SiH3]	349
C-O	C[O] + [CH2]OC[SiH3]	373
C-H	COCO[CH][SiH3] + [H]	380
Si-H	COCOC[SiH2] + [H]	388
C-H	[CH2]OCOC[SiH3] + [H]	406
C-H	CO[CH]OC[SiH3] + [H]	407

**CCCCCCCCO**

bond	radicals formed	enthalpy of homolysis (kJ/mol)
C-C	[CH2]CCCCCC + [CH2]O	358
C-C	[CH2]C + [CH2]CCCCCO	367
C-C	[CH2]CC + [CH2]CCCCO	369
C-C	[CH2]CCCC + [CH2]CCO	369
C-C	[CH2]CCC + [CH2]CCCO	369
C-C	[CH2]CCCCC + [CH2]CO	370
C-C	[CH3] + [CH2]CCCCCCO	372
C-O	[CH2]CCCCCCC + [OH]	390
C-H	CCCCCCC[CH]O + [H]	397
C-H	CCCCC[CH]CCO + [H]	410
C-H	C[CH]CCCCCCO + [H]	411
C-H	CC[CH]CCCCCO + [H]	412
C-H	CCCC[CH]CCCO + [H]	412
C-H	CCC[CH]CCCCO + [H]	413
C-H	CCCCCC[CH]CO + [H]	415
C-H	[CH2]CCCCCCCO + [H]	424
O-H	CCCCCCCC[O] + [H]	435

**N#CCC=CF**

bond	radicals formed	enthalpy of homolysis (kJ/mol)
C-H	N#C[CH]C=CF + [H]	342
C-C	[CH2]C#N + [CH]=CF	403
C-C	[C]#N + [CH2]C=CF	437
C-H	N#CCC=[C]F + [H]	477
C-H	N#CC[C]=CF + [H]	477
C-F	[CH]=CCC#N + [F]	519